A distorted molecule, computed positions (Å) and forces (kcal/mol/Å, ±0.2). Atoms in the order of the SMILES, hydrogens last

CCCSCCC(C)=O

Energy above the relaxed shape: 31.4 kcal/mol

23
positions, forces
C 1.234 0.197 2.881 49.6 9.9 -17.0
C 0.208 -0.655 2.138 49.0 16.9 -55.4
C -0.779 0.194 1.395 -34.5 64.1 22.7
S -2.132 -0.639 0.522 22.3 -8.4 -5.0
C -1.167 -1.388 -0.832 -35.5 -36.1 -13.0
C -0.870 -0.457 -1.959 125.5 -52.7 16.6
C 0.496 0.252 -1.838 15.4 -27.7 127.0
C 0.653 1.463 -2.541 -36.5 92.7 -60.3
O 1.359 -0.042 -0.957 -47.2 -4.4 -55.9
H 0.835 0.790 3.688 -7.9 1.4 7.4
H 1.830 0.942 2.217 -30.5 -29.0 16.0
H 2.052 -0.449 3.288 -18.1 9.0 -2.3
H -0.238 -1.378 2.746 -20.9 -20.8 25.3
H 0.773 -1.206 1.347 -7.0 4.2 15.1
H -1.357 0.843 2.174 19.2 -22.3 -28.3
H -0.298 0.971 0.712 -8.9 -28.3 19.9
H -0.291 -1.949 -0.515 4.7 10.0 8.6
H -1.808 -2.204 -1.263 3.7 17.2 13.7
H -1.562 0.207 -2.176 -78.8 72.0 -18.8
H -0.632 -0.985 -2.862 -10.9 -20.3 -18.5
H 1.627 1.885 -2.508 22.7 -1.2 1.8
H 0.363 1.312 -3.599 3.3 5.0 6.0
H -0.031 2.375 -2.210 21.3 -51.5 -5.7